Calculated bonds broken and formed (isolated molecules, 298.15 K, bond dissociation enthalpies in kJ/mol, from a machine-learned potential, ±2 kJ/mol):

COC(=O)c1nccc(OC(C)=O)n1 + C → CC(=O)Oc1ccnc(C)n1 + COC=O; broken C-C in COC(=O)c1nccc(OC(C)=O)n1 409.2, C-H in C 438.0; formed C-C in CC(=O)Oc1ccnc(C)n1 431.9, C-H in COC=O 415.9; ΔH 847.2 - 847.8 = -0.6 kJ/mol

COC(=O)c1nccc(S(C)(=O)=O)n1 + CCl → C + CS(=O)(=O)c1ccnc(C(=O)OCCl)n1; broken H-C in COC(=O)c1nccc(S(C)(=O)=O)n1 416.2, C-Cl in CCl 349.7; formed H-C in C 438.0, C-Cl in CS(=O)(=O)c1ccnc(C(=O)OCCl)n1 340.7; ΔH 765.9 - 778.7 = -12.8 kJ/mol

COC(=O)c1ncccn1 + F → CF + O=C(O)c1ncccn1; broken C-O in COC(=O)c1ncccn1 360.4, F-H in F 570.3; formed C-F in CF 461.5, O-H in O=C(O)c1ncccn1 461.0; ΔH 930.7 - 922.5 = 8.2 kJ/mol

COCc1nccc(Cl)n1 + O → COC(O)c1nccc(Cl)n1 + [H][H]; broken C-H in COCc1nccc(Cl)n1 343.6, O-H in O 496.4; formed C-O in COC(O)c1nccc(Cl)n1 366.1, H-H in [H][H] 435.4; ΔH 840.0 - 801.5 = 38.5 kJ/mol